Deprotonation enthalpies, calculated (isolated molecules, 298.15 K, ±0.5 kcal/mol)

NCc1ncc(S)cn1

ion formed        atom  deprotonation enthalpy (kcal/mol)
NCc1ncc([S-])cn1  S     327.3

NCCCP(=O)(O)O

ion formed        atom  deprotonation enthalpy (kcal/mol)
NCCCP(=O)([O-])O  O     334.9

CC(N)CC(F)(F)F

ion formed          atom  deprotonation enthalpy (kcal/mol)
CC([NH-])CC(F)(F)F  N     386.9